**Bond strengths, computed (gas phase, 298.15 K, machine-learned potential, ±0.02 eV)**

**CCCC(C)CF**

bond,radicals formed,bond dissociation enthalpy (eV)
C-C,methyl radical ([CH3]) + [CH2]CC(C)CF,3.856
C-C,ethyl radical ([CH2]C) + [CH2]C(C)CF,3.832
C-C,[CH2]CC + C[CH]CF,3.818
C-C,CCC[CH]CF + methyl radical ([CH3]),3.855
C-C,C[CH]CCC + [CH2]F,3.917
C-F,[CH2]C(C)CCC + fluorine atom ([F]),4.916
C-H,[CH2]CCC(C)CF + hydrogen atom ([H]),4.397
C-H,C[CH]CC(C)CF + hydrogen atom ([H]),4.274
C-H,CC[CH]C(C)CF + hydrogen atom ([H]),4.298
C-H,CCC[C](C)CF + hydrogen atom ([H]),4.206
C-H,[CH2]C(CF)CCC + hydrogen atom ([H]),4.400
C-H,CCCC(C)[CH]F + hydrogen atom ([H]),4.327

**COc1ccc(Br)s1**

bond,radicals formed,bond dissociation enthalpy (eV)
C-O,methyl radical ([CH3]) + [O]c1ccc(Br)s1,2.096
C-O,methoxy radical (C[O]) + Brc1cc[c]s1,4.438
C-Br,COc1cc[c]s1 + bromine atom ([Br]),3.635
C-H,[CH2]Oc1ccc(Br)s1 + hydrogen atom ([H]),4.269
C-H,COc1[c]cc(Br)s1 + hydrogen atom ([H]),5.034
C-H,COc1c[c]c(Br)s1 + hydrogen atom ([H]),5.043

**CC(=O)c1cocn1**

bond,radicals formed,bond dissociation enthalpy (eV)
C-C,methyl radical ([CH3]) + O=[C]c1cocn1,3.822
C-C,acetyl radical (C[C]=O) + [c]1cocn1,4.559
C-H,[CH2]C(=O)c1cocn1 + hydrogen atom ([H]),4.149
C-H,CC(=O)c1[c]ocn1 + hydrogen atom ([H]),5.312
C-H,CC(=O)c1co[c]n1 + hydrogen atom ([H]),5.174